## Deprotonation enthalpies, computed (gas phase, 298.15 K, ±0.5 kcal/mol)

### OC1CC2CCCC1C2

| ion formed | atom | deprotonation enthalpy (kcal/mol) |
| --- | --- | --- |
| [O-]C1CC2CCCC1C2 | O | 373.6 |

### OCC1CC2CCCC1C2

| ion formed | atom | deprotonation enthalpy (kcal/mol) |
| --- | --- | --- |
| [O-]CC1CC2CCCC1C2 | O | 372.9 |

### OCCC1CC2CCCC1C2

| ion formed | atom | deprotonation enthalpy (kcal/mol) |
| --- | --- | --- |
| [O-]CCC1CC2CCCC1C2 | O | 373.4 |